Geometry and vibrations, computed (isolated molecules, Å, at the energy minimum):

O=C(Nc1nnc(CCc2ccncc2)o1)ONc1cscn1, C13H12N6O3S

35
C13H12N6O3S
N 0.3573 2.0357 -0.3427
H -2.8555 -1.7758 3.3453
S 3.0932 -1.4593 -3.2733
H -2.4137 -1.8593 -1.4892
H -2.2807 0.5724 4.2643
H -1.1850 -1.5190 3.8528
C -1.7611 -1.8181 -0.6275
H -3.1240 0.5375 2.7107
N 1.6320 2.0698 -2.5270
O 0.2245 1.8739 -2.6354
N 0.8118 1.8492 1.9708
H 1.4300 -1.8458 -0.0444
C -2.2941 -1.6954 0.6490
C -1.9344 -1.2423 3.1124
H 1.3259 2.2570 -0.5243
H 1.8436 2.8078 -3.1888
C 4.1203 -0.1224 -3.5672
N 0.0606 1.3672 3.0566
O -1.1969 1.2768 1.2423
H -3.3663 -1.6328 0.7792
C 0.3691 -1.8065 0.1730
H 0.6492 -1.6036 2.2899
O -1.5944 1.5017 -1.4376
C -1.0898 1.0370 2.5865
H 5.1284 -0.2559 -3.9251
N 3.5909 1.0479 -3.3396
C 1.8393 -0.3919 -2.8038
H 0.8751 -0.7596 -2.4859
C 2.3075 0.8834 -2.9063
C -0.4335 1.7780 -1.4323
C -2.1965 0.2805 3.2203
C -1.4358 -1.5975 1.7397
C 0.0217 1.7492 0.9547
C -0.0689 -1.6798 1.4846
N -0.4496 -1.8598 -0.8820

Frequencies (harmonic, cm-1): 24, 30, 43, 60, 64, 72, 76, 84, 94, 120, 145, 200, 226, 258, 294, 324, 335, 341, 383, 388, 425, 434, 493, 514, 538, 580, 601, 626, 667, 676, 686, 693, 714, 716, 744, 749, 757, 781, 790, 816, 839, 850, 869, 883, 896, 916, 924, 953, 968, 980, 988, 997, 1002, 1004, 1012, 1026, 1074, 1091, 1108, 1114, 1166, 1169, 1205, 1217, 1236, 1246, 1261, 1266, 1284, 1347, 1349, 1374, 1381, 1443, 1448, 1461, 1470, 1480, 1486, 1499, 1534, 1593, 1609, 1621, 1650, 1676, 1853, 3060, 3076, 3114, 3139, 3160, 3178, 3192, 3194, 3213, 3238, 3523, 3567
Zero-point energy: 7.007 eV
Entropy at 298.15 K (vibrations below 60 cm^-1 counted as 60): 607.8 J/(mol K)
Rotational constants (GHz): 0.445, 0.171, 0.151

O=C(Nc1nnc(Cl)o1)Nc1ccc(F)c2cc(F)ccc12, C13H7ClF2N4O2

29
C13H7ClF2N4O2
N -1.1662 0.2285 0.1856
F 4.9099 -1.3343 -0.7960
C -1.3640 4.9515 0.2800
Cl -1.5849 6.6137 0.3442
C 2.8702 -2.4325 -0.4875
C -2.4734 0.4997 0.4028
C -0.5768 -1.0457 0.0787
H 3.3525 -3.3932 -0.5775
N -0.6502 2.9427 0.1316
C -0.6560 -3.4616 0.0609
C 1.6437 0.0787 -0.2586
N -0.2797 4.2986 0.0949
C -1.9286 2.9318 0.3373
H 3.6116 0.8700 -0.5596
C -1.2985 -2.2116 0.1798
N -2.7738 1.8816 0.4559
C 0.6847 -3.5097 -0.1546
C 0.8369 -1.0836 -0.1461
O -2.4695 4.1652 0.4443
C 3.5866 -1.2780 -0.5855
H -1.2214 -4.3778 0.1400
H -3.7467 2.0740 0.6255
C 2.9952 -0.0123 -0.4749
O -3.3841 -0.2841 0.5513
H -2.3599 -2.1694 0.3504
H 1.2197 1.0700 -0.1764
F 1.3044 -4.6968 -0.2708
H -0.5582 1.0314 0.0893
C 1.4765 -2.3466 -0.2650

Frequencies (harmonic, cm-1): 9, 25, 50, 64, 90, 105, 146, 148, 178, 187, 205, 227, 283, 314, 337, 360, 390, 398, 414, 425, 453, 478, 502, 517, 537, 546, 573, 619, 626, 660, 661, 672, 721, 727, 738, 753, 774, 832, 835, 857, 863, 892, 954, 956, 969, 971, 981, 1019, 1057, 1091, 1108, 1175, 1183, 1204, 1225, 1244, 1266, 1289, 1304, 1328, 1376, 1388, 1422, 1475, 1512, 1537, 1558, 1569, 1636, 1645, 1666, 1675, 1698, 1795, 3188, 3217, 3219, 3230, 3259, 3495, 3640
Zero-point energy: 5.252 eV
Entropy at 298.15 K (vibrations below 60 cm^-1 counted as 60): 568.9 J/(mol K)
Rotational constants (GHz): 0.460, 0.122, 0.097